Reaction energies, calculated (gas phase, 298.15 K, from a machine-learned potential, ±2 kJ/mol)

reaction                                                                ΔH (kJ/mol)
C=CCC#CCCF + hydrogen, [H][H] ⇌ C=CCC=CCCF                              -162.8
Fc1ccncc1Br + chlorine, ClCl ⇌ Fc1c(Cl)cncc1Br + hydrogen chloride, Cl  -106.4